**Proton affinities (calculated, isolated molecules, 298.15 K, ±0.5 kcal/mol)**

**C=CN(C)CC(C)(C)C**

| ion formed | atom | proton affinity (kcal/mol) |
| --- | --- | --- |
| C=C[NH+](C)CC(C)(C)C | N | 222.6 |

**CCC(=O)Nc1cccc(C)c1**

| ion formed | atom | proton affinity (kcal/mol) |
| --- | --- | --- |
| CCC(=[OH+])Nc1cccc(C)c1 | O | 218.0 |

**COCCn1nnc(C#N)c1C(C#N)Sc1ncn[nH]1**

| ion formed | atom | proton affinity (kcal/mol) |
| --- | --- | --- |
| COCCn1nnc(C#N)c1C(C#N)Sc1[nH]nc[nH+]1 | N | 218.5 |
| COCCn1n[nH+]c(C#N)c1C(C#N)Sc1ncn[nH]1 | N | 209.0 |
| COCCn1nnc(C#N)c1C(C#N)Sc1nc[nH+][nH]1 | N | 206.8 |
| COCCn1[nH+]nc(C#N)c1C(C#N)Sc1ncn[nH]1 | N | 203.8 |
| COCCn1nnc(C#[NH+])c1C(C#N)Sc1ncn[nH]1 | N | 193.4 |

**BrCNc1cccc(-c2ccccc2)c1**

| ion formed | atom | proton affinity (kcal/mol) |
| --- | --- | --- |
| BrC[NH2+]c1cccc(-c2ccccc2)c1 | N | 209.1 |

**CCN=CCOC**

| ion formed | atom | proton affinity (kcal/mol) |
| --- | --- | --- |
| CC[NH+]=CCOC | N | 230.7 |

**C=CC=CC(=O)CC(F)F**

| ion formed | atom | proton affinity (kcal/mol) |
| --- | --- | --- |
| C=CC=CC(=[OH+])CC(F)F | O | 202.9 |